Computed enthalpies of homolysis of CN=C(CCl)OC(F)(F)F (gas phase, 298.15 K, machine-learned potential, ±0.5 kcal/mol)

| bond | radicals formed | enthalpy of homolysis (kcal/mol) |
| --- | --- | --- |
| C-F | CN=C(CCl)O[C](F)F + [F] (fluorine atom) | 126.7 |
| C-O | CN=[C]CCl + [O]C(F)(F)F | 97.8 |
| C-H | CN=C([CH]Cl)OC(F)(F)F + [H] (hydrogen atom) | 89.5 |
| C-H | [CH2]N=C(CCl)OC(F)(F)F + [H] (hydrogen atom) | 88.9 |
| C-C | CN=[C]OC(F)(F)F + [CH2]Cl | 87.5 |
| C-O | CN=C([O])CCl + F[C](F)F | 84.1 |
| C-N | [CH3] (methyl radical) + [N]=C(CCl)OC(F)(F)F | 80.8 |
| C-Cl | [CH2]C(=NC)OC(F)(F)F + [Cl] (chlorine atom) | 71.9 |